Calculated isomers (gas phase, 298.15 K):

C20H32O2Si (±1.4 kJ/mol):

isomer,enthalpy above the lowest of these (kJ/mol)
C[Si](C)(C)[C@@H]1CC[C@H](CCO)C[C@@H](CC(=O)c2ccccc2)C1,17.0
C[Si](C)(C)[C@@H]1CC[C@H](CCO)C[C@H](CC(=O)c2ccccc2)C1,15.9
C[Si](C)(C)[C@@H]1CC[C@@H](CCO)C[C@H](CC(=O)c2ccccc2)C1,12.2
C[Si](C)(C)[C@@H]1CC[C@@H](CCO)C[C@@H](CC(=O)c2ccccc2)C1,0.0

C7H9N3S (±2 kJ/mol):

isomer,enthalpy above the lowest of these (kJ/mol)
CC(C)(C)c1nnc(C#N)s1,16.2
Sc1nnc2c(n1)CCCC2,0.0

C19H29F2NOS (±1.4 kJ/mol):

isomer,enthalpy above the lowest of these (kJ/mol)
C#C[C@@H]1[C@@H]2N[C@H]3SCC[C@@H](C(F)F)[C@]3(C(C)(C)C)[C@H]2CC[C@H]1OC,50.1
C#C[C@@H]1[C@@H]2N[C@H]3SCC[C@@H](C(F)F)[C@]3(C(C)(C)C)[C@@H]2CC[C@H]1OC,25.6
C#C[C@@H]1[C@@H]2N[C@@H]3SCC[C@H](C(F)F)[C@]3(C(C)(C)C)[C@@H]2CC[C@H]1OC,9.8
C#C[C@@H]1[C@@H]2N[C@@H]3SCC[C@@H](C(F)F)[C@]3(C(C)(C)C)[C@@H]2CC[C@@H]1OC,0.0

C8H10F2 (±0.8 kJ/mol):

isomer,enthalpy above the lowest of these (kJ/mol)
C=C[C@@H]1C[C@@H]1/C=C\C(F)F,10.4
C=C[C@@H]1C[C@H]1/C=C\C(F)F,6.9
C=C[C@@H]1C[C@H]1/C=C/C(F)F,3.9
C=C[C@@H]1C[C@@H]1/C=C/C(F)F,0.0

C11H15OPS (±1 kJ/mol):

isomer,enthalpy above the lowest of these (kJ/mol)
CP(C)[C@@H]1CC[C@@H](c2cccs2)C1=O,2.9
CP(C)[C@@H]1CC[C@H](c2cccs2)C1=O,0.0

C7H14OS (±1.7 kJ/mol):

isomer,enthalpy above the lowest of these (kJ/mol)
C/C(=C\[S@@](C)=O)C(C)C,155.3
CSCO/C=C\C(C)C,139.2
COCC(=S)CC(C)C,138.0
CC(C)(C)/C=C/OCS,127.4
CS/C=C\[C@@H](O)C(C)C,100.0
CC(C)(C)C/C(O)=C/S,54.1
CSCC(=O)C(C)(C)C,38.7
CSC(=O)CC(C)(C)C,0.0

C8H7NS (±0.8 kJ/mol):

isomer,enthalpy above the lowest of these (kJ/mol)
N#CC/C=C\c1cccs1,10.2
N#CC/C=C/c1cccs1,0.0

C8H9NO4 (±1 kJ/mol):

isomer,enthalpy above the lowest of these (kJ/mol)
C#CCCC(=O)O/N=C\C(=O)OC,13.4
C#CCCC(=O)O/N=C/C(=O)OC,0.0